**Geometry, computed (gas phase, Å, at the energy minimum)**

COC(=O)CC(C)(C)c1cccc2n[nH]cc12, C13H16N2O2:

33
COC(=O)CC(C)(C)c1cccc2n[nH]cc12
C 0.00 1.31 -0.64
C 1.15 2.00 1.79
H -2.18 -0.42 2.59
H 2.03 -2.90 -0.18
H -0.93 0.66 -2.61
H -0.21 -2.81 -0.99
C 1.63 -0.97 -1.95
N -0.97 3.39 -0.83
H 1.05 -0.35 -2.63
O -2.16 -0.86 0.57
H 1.72 -1.97 -2.39
C -0.19 2.61 -0.07
O -0.92 -2.45 1.55
C -1.16 -1.76 0.59
H 1.93 0.00 1.79
H -0.98 -1.29 -1.47
C -2.86 -0.73 1.80
H 1.49 -2.11 1.30
C 0.79 0.33 0.03
C 0.40 2.96 1.17
H 1.61 2.22 2.74
N -1.27 2.60 -1.87
C 1.33 0.70 1.23
H -3.32 -1.67 2.08
C -0.74 1.37 -1.83
H 0.25 3.94 1.58
H -3.61 0.03 1.63
C 0.99 -1.07 -0.56
H 2.88 -1.47 0.41
C 1.90 -1.94 0.31
H -1.86 2.97 -2.59
H 2.63 -0.54 -1.86
C -0.39 -1.77 -0.70

Rotational constants (GHz): 0.635, 0.418, 0.380

COC(=O)CC(C)(C)c1onc(C)c1C(N)=O, C11H16N2O4:

33
COC(=O)CC(C)(C)c1onc(C)c1C(N)=O
C -1.40 -1.69 -0.08
H -1.60 3.92 -1.84
H -2.70 1.27 2.03
N 0.88 2.01 -2.02
O 0.96 0.63 -1.80
H -2.29 -1.31 -0.60
H -0.99 -1.63 -2.76
C 2.77 -1.09 3.16
H 0.78 -1.65 -2.75
N -1.91 1.15 1.42
C -2.06 1.50 0.12
O 0.63 -0.32 1.88
C -0.61 3.83 -1.40
H 1.10 -2.80 0.06
O -3.07 1.99 -0.34
H 3.70 -1.57 3.44
H -1.44 -1.35 0.94
C -0.13 -1.25 -0.81
H 0.10 4.42 -1.97
H -0.13 -3.01 -2.07
H 1.98 -1.33 3.86
O 2.46 -1.60 1.86
C 1.34 -1.12 1.31
C -0.19 2.40 -1.38
H -1.06 0.74 1.75
H 2.02 -1.49 -0.64
H -0.66 4.23 -0.39
C -0.07 0.24 -1.02
H 2.90 -0.01 3.11
C 1.12 -1.72 -0.06
H -1.45 -2.78 -0.09
C -0.84 1.32 -0.72
C -0.11 -1.93 -2.19

Rotational constants (GHz): 0.650, 0.338, 0.322

COC(=O)C[C@@](C)(/C=N\O)c1nnno1, C7H10N4O4:

25
COC(=O)C[C@@](C)(/C=N\O)c1nnno1
O -2.58 -0.72 -0.98
H -0.52 0.73 -1.47
H 2.32 -2.79 0.07
C 0.31 1.82 0.91
H -0.60 1.71 1.49
C 0.70 0.47 0.29
H -4.33 -0.18 -0.00
N 3.46 1.09 -1.91
C 1.97 0.68 -0.47
C -1.69 -0.34 -0.05
C 0.91 -0.55 1.40
N 4.07 1.10 -0.82
C -0.36 -0.02 -0.70
C -3.87 -1.06 -0.46
H 0.55 -0.31 2.39
H 0.16 2.56 0.13
O -1.94 -0.27 1.12
O 3.11 0.84 0.20
N 2.11 0.84 -1.75
O 1.89 -1.94 -0.01
H -0.02 -0.92 -1.21
H -4.44 -1.38 -1.32
H -3.78 -1.85 0.28
N 1.47 -1.69 1.30
H 1.11 2.17 1.57

Rotational constants (GHz): 1.202, 0.371, 0.351

COC(=O)C[C@@](C)(C/C=N/O)c1cccnn1, C11H15N3O3:

32
COC(=O)C[C@@](C)(C/C=N/O)c1cccnn1
H 2.79 -2.55 -1.72
H -3.35 -0.40 -3.28
C -0.05 0.50 0.48
H 1.80 1.62 0.20
C -1.84 0.52 -1.34
N -0.27 -1.89 0.47
H 0.34 2.60 0.25
C 1.93 -2.33 -1.10
C 1.58 -1.04 -0.78
N 0.07 -3.14 0.16
C 0.04 0.56 2.03
C 1.13 -3.35 -0.61
C 1.43 0.38 2.55
H -0.59 -0.24 2.43
H 3.60 1.78 4.00
H -4.61 0.81 -2.94
H 1.34 -4.39 -0.82
H -2.10 -0.14 0.64
H -0.34 1.52 2.37
H -1.91 1.60 0.48
C 0.75 1.66 -0.11
O 3.29 0.99 3.55
H -3.01 1.31 -3.55
C 0.46 -0.86 0.02
C -3.55 0.60 -2.93
H 1.95 -0.57 2.42
H 0.70 1.65 -1.20
O -3.15 0.74 -1.56
H 2.15 -0.19 -1.14
C -1.53 0.64 0.13
O -1.06 0.25 -2.21
N 2.00 1.35 3.14

Rotational constants (GHz): 0.631, 0.323, 0.248

COC(=O)C[C@@](C)(C/C=N\O)c1cccnn1, C11H15N3O3:

32
COC(=O)C[C@@](C)(C/C=N\O)c1cccnn1
C 2.55 0.40 1.75
H 1.96 -1.56 -0.02
H 0.64 1.86 -0.34
H 3.50 -2.09 3.07
H 0.40 -1.92 -0.78
O 2.75 -1.57 2.76
C -3.68 0.38 1.07
H -1.53 -2.17 0.64
C 0.84 0.84 -0.65
N -2.85 1.42 0.98
H -4.72 0.64 1.23
C 0.13 0.63 -1.96
H -3.97 -1.75 1.05
H 0.66 1.31 2.03
H 0.36 2.20 -4.75
N 3.39 -0.45 2.20
H 0.75 -0.37 2.58
N -1.56 1.19 0.77
H -1.15 1.57 -4.05
C -1.09 -0.05 0.66
H 1.91 0.76 -0.83
C 0.42 -0.14 0.46
C 0.88 -1.55 0.13
C -1.92 -1.17 0.75
H 0.11 0.44 -4.58
O 0.55 1.53 -2.86
C -3.26 -0.94 0.97
C -0.08 1.42 -4.14
O -0.69 -0.21 -2.20
H 0.67 -2.24 0.95
C 1.05 0.32 1.80
H 3.02 1.27 1.32

Rotational constants (GHz): 0.516, 0.385, 0.261

COC(=O)C[C@@](C)(CF)N1c2snnc2N[C@@H]1S(N)(=O)=O, C9H14FN5O4S2:

35
COC(=O)C[C@@](C)(CF)N1c2snnc2N[C@@H]1S(N)(=O)=O
H 3.52 -0.01 0.35
N -1.34 -0.90 3.57
H -2.32 2.39 1.42
F 2.17 2.78 0.01
H 1.22 2.09 -1.63
C -0.24 0.06 1.60
H 2.36 -0.77 -1.72
H -1.98 -0.67 -1.14
N 0.21 0.71 0.47
O -0.44 -2.10 -1.18
H 2.63 0.87 1.60
S -1.82 1.56 -1.11
O -1.01 1.46 -2.29
O 1.46 -2.67 -0.12
H -3.47 0.11 -0.78
H 0.72 -0.19 -2.09
C -1.25 0.79 2.19
H -0.37 -4.17 -1.04
S -0.11 -1.37 2.50
H -1.05 -3.34 0.37
H -1.98 -3.41 -1.15
C 1.95 1.76 -0.90
H -0.12 2.76 -0.01
H 2.33 -0.86 1.32
C 0.84 -1.89 -0.80
C 1.37 -0.58 -1.31
N -1.39 2.02 1.53
N -2.46 0.12 -0.73
O -2.87 2.53 -1.01
C 1.51 0.49 -0.19
C -0.66 1.86 0.28
C 2.56 0.10 0.84
H 2.90 1.56 -1.40
C -0.99 -3.34 -0.71
N -1.83 0.27 3.26

Rotational constants (GHz): 0.320, 0.279, 0.251